Computed enthalpies of isomers (isolated molecules, 298.15 K, from a machine-learned potential, ±0.9 kJ/mol)

**C8H12BrP**

| isomer | relative enthalpy (kJ/mol) |
| --- | --- |
| CP(C)/C=C/C=C\C=C\Br | 8.1 |
| CP(C)/C=C/C=C\C=C/Br | 6.5 |
| CP(C)/C=C/C=C/C=C/Br | 1.9 |
| CP(C)/C=C/C=C/C=C\Br | 0.0 |

**C5H7NO4S**

| isomer | relative enthalpy (kJ/mol) |
| --- | --- |
| CS[C@@H]1C[C@H]([N+](=O)[O-])OC1=O | 5.1 |
| CS[C@@H]1C[C@@H]([N+](=O)[O-])OC1=O | 0.0 |